Relaxed molecules, calculated positions (Å). Atoms in the order of the SMILES, hydrogens last

O=C(O)/C=C/C=C\[C@@H]1CO1

atom x y z
O1 0.256 2.553 -3.701
C2 0.288 1.645 -2.908
O3 0.506 0.365 -3.285
C4 0.099 1.810 -1.461
C5 0.128 0.788 -0.589
C6 -0.058 0.969 0.836
C7 -0.080 -0.018 1.748
C8 0.077 -1.455 1.475
C9 -0.622 -2.439 2.309
O10 0.767 -2.192 2.497
H11 0.615 0.392 -4.243
H12 -0.072 2.827 -1.140
H13 0.298 -0.208 -0.975
H14 -0.194 1.988 1.177
H15 -0.221 0.231 2.793
H16 0.344 -1.756 0.471
H17 -1.263 -2.090 3.109
H18 -0.866 -3.406 1.887

Bonds of each atom but hydrogen, with their lengths:
O1: C2 1.206
C2: O1 1.206, O3 1.352, C4 1.469
O3: C2 1.352, H11 0.965
C4: C2 1.469, C5 1.344, H12 1.080
C5: C4 1.344, C6 1.448, H13 1.082
C6: C5 1.448, C7 1.344, H14 1.083
C7: C6 1.344, C8 1.471, H15 1.083
C8: C7 1.471, C9 1.467, O10 1.437, H16 1.082
C9: C8 1.467, O10 1.423, H17 1.083, H18 1.083
O10: C8 1.437, C9 1.423

Double bonds: O1=C2, C4=C5, C6=C7

Angles: O1–C2–O3 122°, O1–C2–C4 124°, O3–C2–C4 114°, C2–C4–C5 123°, C4–C5–C6 123°, C5–C6–C7 125°, C6–C7–C8 126°, C7–C8–C9 120°, C7–C8–O10 115°, C9–C8–O10 59°, C8–C9–O10 60°, C8–O10–C9 62°

CO/C(CS(C)(=O)=O)=N/CC#N

atom x y z
C1 -0.719 -2.209 -1.577
O2 -0.707 -0.797 -1.338
C3 -0.564 -0.427 -0.054
C4 -0.560 1.073 0.045
S5 1.081 1.779 -0.053
C6 1.679 1.291 -1.638
O7 0.919 3.200 -0.046
O8 1.888 1.139 0.947
N9 -0.448 -1.293 0.862
C10 -0.273 -0.844 2.239
C11 -1.503 -0.248 2.775
N12 -2.479 0.244 3.154
H13 -0.854 -2.315 -2.647
H14 0.219 -2.654 -1.254
H15 -1.536 -2.674 -1.032
H16 -1.148 1.510 -0.757
H17 -0.941 1.429 1.002
H18 2.666 1.742 -1.721
H19 1.745 0.208 -1.682
H20 1.016 1.679 -2.405
H21 0.541 -0.124 2.335
H22 -0.026 -1.711 2.847

Bonds of each atom but hydrogen, with their lengths:
C1: O2 1.432, H13 1.084, H14 1.087, H15 1.087
O2: C1 1.432, C3 1.344
C3: O2 1.344, C4 1.503, N9 1.266
C4: C3 1.503, S5 1.789, H16 1.086, H17 1.090
S5: C4 1.789, C6 1.763, O7 1.430, O8 1.436
C6: S5 1.763, H18 1.088, H19 1.086, H20 1.086
O7: S5 1.430
O8: S5 1.436
N9: C3 1.266, C10 1.459
C10: N9 1.459, C11 1.468, H21 1.091, H22 1.087
C11: C10 1.468, N12 1.157
N12: C11 1.157

Double bonds: C3=N9, S5=O7, S5=O8
Triple bond: C11#N12

Angles: C1–O2–C3 116°, O2–C3–C4 110°, O2–C3–N9 121°, C4–C3–N9 129°, C3–C4–S5 113°, C4–S5–C6 105°, C4–S5–O7 107°, C4–S5–O8 108°, C6–S5–O7 109°, C6–S5–O8 108°, O7–S5–O8 120°, C3–N9–C10 119°, N9–C10–C11 112°, C10–C11–N12 178°

C#CCCC=[N+]=[N-]

atom x y z
C1 -0.417 -1.514 -2.226
C2 -0.751 -0.712 -1.390
C3 -1.121 0.233 -0.339
C4 -0.299 0.012 0.940
C5 1.172 0.196 0.730
N6 1.773 1.223 1.242
N7 2.292 2.123 1.715
H8 -0.134 -2.212 -2.973
H9 -0.971 1.251 -0.700
H10 -2.183 0.121 -0.115
H11 -0.494 -0.995 1.310
H12 -0.642 0.708 1.706
H13 1.773 -0.436 0.100

Bonds of each atom but hydrogen, with their lengths:
C1: C2 1.206, H8 1.061
C2: C1 1.206, C3 1.461
C3: C2 1.461, C4 1.536, H9 1.090, H10 1.091
C4: C3 1.536, C5 1.497, H11 1.090, H12 1.090
C5: C4 1.497, N6 1.295, H13 1.076
N6: C5 1.295, N7 1.142
N7: N6 1.142

Double bonds: C5=N6, N6=N7
Triple bond: C1#C2

Angles: C1–C2–C3 178°, C2–C3–C4 112°, C3–C4–C5 113°, C4–C5–N6 120°, C5–N6–N7 179°

O=C(O)[C@H]1C=C[C@@H](c2cccs2)C=C1

atom x y z
O1 0.653 2.638 0.336
C2 -0.257 2.450 1.098
O3 -0.326 3.033 2.313
C4 -1.440 1.528 0.866
C5 -1.615 1.246 -0.594
C6 -1.412 0.048 -1.136
C7 -0.950 -1.150 -0.359
C8 0.455 -1.517 -0.781
C9 1.524 -0.678 -0.934
C10 2.712 -1.366 -1.303
C11 2.524 -2.714 -1.422
S12 0.902 -3.148 -1.089
C13 -0.999 -0.913 1.125
C14 -1.217 0.279 1.677
H15 0.479 3.559 2.408
H16 -2.316 2.050 1.260
H17 -1.904 2.079 -1.222
H18 -1.539 -0.089 -2.202
H19 -1.601 -1.997 -0.598
H20 1.454 0.391 -0.787
H21 3.661 -0.883 -1.477
H22 3.244 -3.468 -1.692
H23 -0.819 -1.773 1.758
H24 -1.211 0.391 2.754

Bonds of each atom but hydrogen, with their lengths:
O1: C2 1.202
C2: O1 1.202, O3 1.349, C4 1.518
O3: C2 1.349, H15 0.966
C4: C2 1.518, C5 1.497, C14 1.506, H16 1.093
C5: C4 1.497, C6 1.330, H17 1.082
C6: C5 1.330, C7 1.501, H18 1.082
C7: C6 1.501, C8 1.512, C13 1.504, H19 1.095
C8: C7 1.512, C9 1.368, S12 1.719
C9: C8 1.368, C10 1.422, H20 1.081
C10: C9 1.422, C11 1.366, H21 1.079
C11: C10 1.366, S12 1.712, H22 1.077
S12: C8 1.719, C11 1.712
C13: C7 1.504, C14 1.332, H23 1.083
C14: C4 1.506, C13 1.332, H24 1.083

Double bonds: O1=C2, C5=C6, C13=C14
Aromatic bonds: C8:C9, C8:S12, C9:C10, C10:C11, C11:S12

Angles: O1–C2–O3 123°, O1–C2–C4 126°, O3–C2–C4 111°, C2–C4–C5 111°, C2–C4–C14 108°, C5–C4–C14 113°, C4–C5–C6 123°, C5–C6–C7 124°, C6–C7–C8 110°, C6–C7–C13 112°, C8–C7–C13 110°, C7–C8–C9 127°, C7–C8–S12 121°, C9–C8–S12 111°, C8–C9–C10 113°, C9–C10–C11 113°, C10–C11–S12 111°, C8–S12–C11 92°, C7–C13–C14 124°, C4–C14–C13 123°